**Conformers (computed, isolated molecules, atoms numbered as in the SMILES, hydrogens last, from a machine-learned potential, ±0.4 kJ/mol)**

NC[C@@H]1C[C@@]2(O)CCCN[C@H]12

conformer: shape, ΔE (kJ/mol)
- 1: H12-N1-C2-C3 -172°; N1-C2-C3-C4 173°; C4-C5-O6-H19 -124°; C4 on C5 equatorial; O6 on C5 axial; C3 on C11 equatorial; hydrogen bond O6-H···N10 2.06 Å, 0.0
- 2: H12-N1-C2-C3 158°; N1-C2-C3-C4 34°; C4-C5-O6-H19 -42°; C4 on C5 equatorial; O6 on C5 axial; C3 on C11 equatorial; hydrogen bond O6-H···N1 1.81 Å, 0.4
- 3: H12-N1-C2-C3 52°; N1-C2-C3-C4 168°; C4-C5-O6-H19 -125°; C4 on C5 equatorial; O6 on C5 axial; C3 on C11 equatorial; hydrogen bond O6-H···N10 2.12 Å, 3.1
- 4: H12-N1-C2-C3 63°; N1-C2-C3-C4 172°; C4-C5-O6-H19 73°; C4 on C5 equatorial; O6 on C5 axial; C3 on C11 equatorial, 9.3
- 5: H12-N1-C2-C3 -65°; N1-C2-C3-C4 -70°; C4-C5-O6-H19 67°; C4 on C5 equatorial; O6 on C5 axial; C3 on C11 equatorial, 12.1

NC[C@@H]1C[C@]2(O)CCCN[C@@H]12

- 1: H12-N1-C2-C3 66°; N1-C2-C3-C4 166°; C4-C5-O6-H19 123°; C4 on C5 equatorial; O6 on C5 axial; C3 on C11 equatorial; hydrogen bond O6-H···N10 2.12 Å, 0.0
- 2: H12-N1-C2-C3 -60°; N1-C2-C3-C4 -67°; C4-C5-O6-H19 124°; C4 on C5 equatorial; O6 on C5 axial; C3 on C11 equatorial; hydrogen bond O6-H···N10 2.12 Å, 5.0
- 3: H12-N1-C2-C3 -61°; N1-C2-C3-C4 171°; C4-C5-O6-H19 124°; C4 on C5 equatorial; O6 on C5 axial; C3 on C11 equatorial; hydrogen bond O6-H···N10 2.11 Å, 5.2
- 4: H12-N1-C2-C3 60°; N1-C2-C3-C4 -71°; C4-C5-O6-H19 123°; C4 on C5 equatorial; O6 on C5 axial; C3 on C11 equatorial; hydrogen bond O6-H···N10 2.12 Å, 6.5
- 5: H12-N1-C2-C3 -61°; N1-C2-C3-C4 52°; C4-C5-O6-H19 124°; C4 on C5 equatorial; O6 on C5 axial; C3 on C11 equatorial; hydrogen bond O6-H···N10 2.13 Å, 8.0

CC(=O)[C@@](C)(CCn1cnnc1C(=O)OCCO)c1nnns1

- 1: C1-C2-C4-C5 176°; C2-C4-C6-C7 -62°; C4-C6-C7-N8 75°; C6-C7-N8-C9 70°; N11-C12-C13-O14 165°; hydrogen bond O18-H···O14 1.95 Å, 0.0
- 2: C1-C2-C4-C5 12°; C2-C4-C6-C7 -76°; C4-C6-C7-N8 49°; C6-C7-N8-C9 -113°; N11-C12-C13-O14 6°; hydrogen bond O18-H···O3 1.92 Å, 0.3
- 3: C1-C2-C4-C5 101°; C2-C4-C6-C7 69°; C4-C6-C7-N8 -58°; C6-C7-N8-C9 109°; N11-C12-C13-O14 172°, 4.5
- 4: C1-C2-C4-C5 51°; C2-C4-C6-C7 165°; C4-C6-C7-N8 66°; C6-C7-N8-C9 -108°; N11-C12-C13-O14 -173°, 4.7
- 5: C1-C2-C4-C5 57°; C2-C4-C6-C7 178°; C4-C6-C7-N8 178°; C6-C7-N8-C9 -98°; N11-C12-C13-O14 178°, 12.1

FC(F)(F)/C=C/c1cccc(Cl)c1

- 1: F1-C2-C5-C6 0°; C5-C6-C7-C8 -172°, 0.0
- 2: F1-C2-C5-C6 122°; C5-C6-C7-C8 -10°, 0.3